# Isomers, calculated (isolated molecules, 298.15 K, ±1.1 kJ/mol)

## C13H20N4O

isomer: ΔH relative to the lowest isomer listed (kJ/mol)
CN(C)[C@H]1CCCC[C@]1(O)/N=C\c1ccnnc1: 44.9
CN(C)[C@H]1CCCC[C@@]1(O)/N=C\c1ccnnc1: 37.8
CN(C)[C@H]1CCCC[C@]1(O)/N=C/c1ccnnc1: 5.9
CN(C)[C@H]1CCCC[C@@]1(O)/N=C/c1ccnnc1: 0.0

## C10H17NO2

C=C(CO/C=C\C(N)=O)C(C)(C)C: 2.0
C=C(CO/C=C/C(N)=O)C(C)(C)C: 0.0